Geometry and vibrations, calculated (isolated molecules, Å, at the energy minimum)

OC/C=C\CCO, C5H10O2

17
OC/C=C\CCO
O -0.744 -1.734 1.371
C -0.365 -0.472 1.902
C 0.906 0.057 1.293
C 0.965 0.775 0.166
C -0.206 1.110 -0.706
C -0.275 0.165 -1.903
O -0.379 -1.195 -1.502
H -0.913 -1.611 0.429
H -0.224 -0.631 2.969
H -1.175 0.253 1.786
H 1.831 -0.190 1.798
H 1.939 1.084 -0.200
H -0.126 2.133 -1.079
H -1.140 1.032 -0.151
H 0.599 0.302 -2.546
H -1.164 0.372 -2.494
H 0.470 -1.453 -1.133

Frequencies (harmonic, cm-1): 87, 130, 137, 197, 301, 326, 343, 448, 554, 592, 671, 761, 864, 895, 934, 1005, 1020, 1027, 1069, 1082, 1121, 1197, 1231, 1260, 1280, 1348, 1377, 1395, 1414, 1435, 1456, 1489, 1516, 1528, 1697, 3029, 3032, 3049, 3102, 3111, 3118, 3140, 3170, 3736, 3808
Zero-point energy: 93.6 kcal/mol
Entropy at 298.15 K (vibrations below 60 cm^-1 counted as 60): 362.6 J/(mol K)
Rotational constants (GHz): 3.628, 2.049, 1.520

COc1scnc1Cl, C4H4ClNOS

12
COc1scnc1Cl
C 1.789 0.646 1.091
O 1.032 0.931 -0.078
C -0.054 0.171 -0.271
S -0.609 -1.082 0.787
C -1.924 -1.359 -0.296
N -1.957 -0.598 -1.348
C -0.904 0.267 -1.337
Cl -0.689 1.391 -2.606
H 1.185 0.800 1.987
H 2.622 1.339 1.086
H 2.160 -0.380 1.068
H -2.652 -2.125 -0.084

Frequencies (harmonic, cm-1): 40, 164, 169, 208, 275, 302, 430, 477, 518, 598, 644, 695, 770, 850, 933, 1064, 1181, 1200, 1221, 1294, 1329, 1458, 1481, 1504, 1510, 1586, 3027, 3099, 3172, 3240
Zero-point energy: 49.2 kcal/mol
Entropy at 298.15 K (vibrations below 60 cm^-1 counted as 60): 371.7 J/(mol K)
Rotational constants (GHz): 2.009, 1.396, 0.828

c1cc(C[C@H]2C[C@H]3[C@@H](O2)O[C@H]2CCN[C@@H]32)ccn1, C14H18N2O2

36
c1cc(C[C@H]2C[C@H]3[C@@H](O2)O[C@H]2CCN[C@@H]32)ccn1
C 1.613 -2.957 2.536
C 0.554 -2.549 1.735
C -0.360 -1.622 2.233
C -1.500 -1.117 1.398
C -1.074 -0.143 0.299
C -0.301 1.088 0.782
C 0.767 1.274 -0.281
C 1.004 -0.131 -0.813
O -0.221 -0.824 -0.630
O 1.341 -0.033 -2.163
C 0.978 1.245 -2.700
C -0.127 1.121 -3.735
C -1.390 1.142 -2.878
N -1.102 2.089 -1.788
C 0.349 2.054 -1.543
C -0.149 -1.167 3.532
C 0.939 -1.639 4.257
N 1.822 -2.519 3.782
H 2.332 -3.675 2.160
H 0.445 -2.941 0.734
H -2.231 -0.614 2.034
H -2.005 -1.957 0.918
H -1.967 0.175 -0.242
H -0.958 1.950 0.870
H 0.167 0.894 1.747
H 1.689 1.698 0.115
H 1.799 -0.696 -0.323
H 1.885 1.695 -3.102
H -0.009 0.223 -4.337
H -0.103 1.994 -4.393
H -1.564 0.152 -2.458
H -2.283 1.452 -3.416
H -1.358 3.019 -2.087
H 0.734 3.070 -1.494
H -0.827 -0.453 3.982
H 1.110 -1.294 5.269

Frequencies (harmonic, cm-1): 25, 46, 58, 78, 106, 148, 195, 228, 228, 285, 348, 389, 390, 439, 450, 485, 504, 542, 624, 639, 658, 676, 680, 760, 764, 785, 803, 834, 839, 847, 873, 884, 887, 893, 909, 922, 947, 976, 982, 994, 997, 1005, 1009, 1035, 1052, 1065, 1080, 1093, 1096, 1107, 1112, 1150, 1155, 1203, 1216, 1223, 1237, 1240, 1247, 1250, 1273, 1291, 1308, 1314, 1327, 1338, 1346, 1358, 1368, 1373, 1382, 1386, 1397, 1401, 1412, 1445, 1468, 1480, 1481, 1486, 1514, 1531, 1606, 1648, 3040, 3044, 3057, 3063, 3066, 3069, 3074, 3085, 3093, 3099, 3119, 3126, 3127, 3166, 3171, 3185, 3206, 3549
Zero-point energy: 194.4 kcal/mol
Entropy at 298.15 K (vibrations below 60 cm^-1 counted as 60): 497.6 J/(mol K)
Rotational constants (GHz): 1.128, 0.249, 0.236

CN[C@]1(C(F)(F)F)C[C@](N)(NC(C)=O)[C@H]([N+](=O)[O-])N1CN, C9H17F3N6O3

38
CN[C@]1(C(F)(F)F)C[C@](N)(NC(C)=O)[C@H]([N+](=O)[O-])N1CN
C 3.437 -0.496 -0.643
N 2.270 -0.822 0.173
C 1.002 -1.013 -0.517
C 1.154 -2.185 -1.518
F 1.857 -1.803 -2.599
F -0.022 -2.615 -1.954
F 1.798 -3.228 -0.989
C 0.445 0.232 -1.259
C -0.980 0.453 -0.739
N -1.923 -0.257 -1.564
N -1.261 1.882 -0.624
C -2.475 2.343 -0.189
C -2.531 3.813 0.129
O -3.440 1.610 -0.056
C -0.950 -0.274 0.628
N -0.517 0.773 1.695
O 0.621 1.223 1.617
O -1.357 1.140 2.490
N -0.035 -1.312 0.447
C 0.138 -2.303 1.486
N 0.633 -1.718 2.723
H 4.222 -0.148 0.024
H 3.253 0.283 -1.391
H 3.803 -1.381 -1.157
H 2.097 -0.069 0.829
H 1.080 1.080 -1.008
H 0.441 0.117 -2.340
H -2.862 -0.009 -1.273
H -1.809 0.018 -2.530
H -0.475 2.501 -0.520
H -3.485 4.209 -0.205
H -1.717 4.374 -0.324
H -2.476 3.921 1.212
H -1.925 -0.596 0.985
H 0.776 -3.086 1.082
H -0.842 -2.735 1.694
H 0.420 -2.317 3.509
H 1.637 -1.606 2.677

Frequencies (harmonic, cm-1): 47, 49, 56, 72, 76, 77, 91, 105, 110, 135, 144, 192, 194, 205, 228, 251, 263, 272, 282, 305, 317, 326, 344, 348, 358, 396, 400, 443, 470, 475, 519, 532, 541, 580, 591, 624, 631, 676, 718, 745, 758, 788, 838, 858, 877, 881, 902, 925, 960, 973, 1011, 1024, 1034, 1053, 1060, 1079, 1093, 1122, 1146, 1170, 1181, 1184, 1208, 1213, 1226, 1252, 1263, 1292, 1302, 1328, 1346, 1357, 1371, 1390, 1403, 1405, 1420, 1451, 1470, 1477, 1482, 1495, 1506, 1508, 1520, 1528, 1538, 1614, 1650, 1670, 1749, 2995, 3055, 3056, 3082, 3104, 3118, 3135, 3136, 3138, 3145, 3162, 3497, 3511, 3518, 3587, 3605, 3626
Zero-point energy: 188.7 kcal/mol
Entropy at 298.15 K (vibrations below 60 cm^-1 counted as 60): 636.1 J/(mol K)
Rotational constants (GHz): 0.523, 0.246, 0.217

CN[C@]1(C(F)(F)F)C[C@@](N)(NC(C)=O)[C@@H]([N+](=O)[O-])N1CN, C9H17F3N6O3

38
CN[C@]1(C(F)(F)F)C[C@@](N)(NC(C)=O)[C@@H]([N+](=O)[O-])N1CN
C -2.800 1.229 2.089
N -1.836 1.487 1.025
C -1.450 0.383 0.162
C -2.707 -0.201 -0.516
F -2.388 -1.012 -1.522
F -3.433 -0.922 0.352
F -3.502 0.751 -1.008
C -0.664 -0.765 0.830
C 0.791 -0.329 0.693
N 1.078 0.689 1.684
N 1.692 -1.470 0.754
C 3.047 -1.311 0.635
C 3.832 -2.580 0.448
O 3.573 -0.211 0.664
C 0.785 0.394 -0.674
N 1.162 -0.619 -1.789
O 0.475 -1.622 -1.901
O 2.123 -0.340 -2.487
N -0.517 0.875 -0.827
C -0.796 2.019 -1.688
N -0.985 1.739 -3.091
H -3.802 1.125 1.681
H -2.583 0.338 2.689
H -2.798 2.093 2.749
H -0.967 1.825 1.421
H -0.951 -0.896 1.872
H -0.826 -1.697 0.291
H 0.944 0.294 2.608
H 2.057 0.942 1.606
H 1.310 -2.366 0.502
H 4.784 -2.484 0.961
H 3.300 -3.458 0.809
H 4.028 -2.701 -0.617
H 1.560 1.151 -0.776
H -1.687 2.499 -1.293
H 0.034 2.721 -1.597
H -0.150 1.351 -3.508
H -1.736 1.077 -3.232

Frequencies (harmonic, cm-1): 14, 42, 50, 56, 61, 70, 76, 86, 88, 117, 147, 187, 198, 206, 228, 250, 262, 274, 299, 311, 319, 336, 350, 364, 382, 396, 405, 440, 458, 490, 497, 512, 544, 574, 593, 610, 631, 676, 722, 747, 765, 796, 824, 852, 878, 892, 917, 927, 944, 965, 1001, 1015, 1036, 1061, 1071, 1092, 1122, 1128, 1147, 1168, 1183, 1190, 1196, 1226, 1230, 1243, 1263, 1297, 1321, 1329, 1346, 1368, 1378, 1388, 1396, 1407, 1421, 1425, 1468, 1476, 1477, 1495, 1501, 1506, 1520, 1530, 1545, 1609, 1672, 1672, 1746, 2990, 3055, 3056, 3081, 3102, 3107, 3134, 3138, 3143, 3148, 3165, 3482, 3511, 3514, 3565, 3600, 3623
Zero-point energy: 188.6 kcal/mol
Entropy at 298.15 K (vibrations below 60 cm^-1 counted as 60): 645.0 J/(mol K)
Rotational constants (GHz): 0.519, 0.247, 0.217

C#CNN[C@]1(O)c2nc(Nc3nnc(Cl)s3)sc2[C@]1(F)[C@H](O)Cl, C10H7Cl2FN6O2S2

30
C#CNN[C@]1(O)c2nc(Nc3nnc(Cl)s3)sc2[C@]1(F)[C@H](O)Cl
C -2.814 3.719 2.127
C -2.018 2.830 2.297
N -1.164 1.801 2.493
N -0.574 1.304 1.305
C -0.183 -0.058 1.465
O 0.572 -0.221 2.627
C 0.336 -0.645 0.165
N 1.227 -0.488 -0.858
C 0.852 -1.323 -1.795
N 1.535 -1.476 -2.962
C 2.681 -0.793 -3.306
N 3.241 -1.022 -4.459
N 4.369 -0.264 -4.645
C 4.599 0.495 -3.628
Cl 5.924 1.561 -3.541
S 3.471 0.382 -2.316
S -0.595 -2.294 -1.502
C -0.667 -1.533 0.036
C -1.377 -1.125 1.284
F -1.333 -2.081 2.294
C -2.808 -0.622 1.194
O -3.392 -0.428 2.414
Cl -3.740 -1.840 0.208
H -3.525 4.492 1.987
H -0.511 1.923 3.254
H 0.230 1.861 1.030
H 0.526 -1.142 2.899
H 1.203 -2.119 -3.663
H -2.849 0.306 0.634
H -3.216 -1.201 2.960

Frequencies (harmonic, cm-1): 18, 31, 33, 44, 50, 57, 64, 97, 127, 139, 146, 170, 200, 211, 225, 240, 244, 269, 273, 295, 307, 314, 352, 359, 380, 398, 425, 435, 443, 453, 480, 485, 498, 525, 565, 593, 610, 623, 644, 650, 678, 686, 692, 706, 731, 748, 776, 802, 839, 869, 902, 990, 1034, 1074, 1097, 1106, 1118, 1146, 1170, 1174, 1194, 1207, 1262, 1288, 1344, 1349, 1368, 1419, 1438, 1451, 1456, 1468, 1512, 1528, 1591, 1604, 2204, 3161, 3464, 3474, 3550, 3620, 3799, 3813
Zero-point energy: 114.9 kcal/mol
Entropy at 298.15 K (vibrations below 60 cm^-1 counted as 60): 664.9 J/(mol K)
Rotational constants (GHz): 0.349, 0.094, 0.081